# Geometry of C/N=C(/O)CCC(C)=O, C6H11NO2 (calculated, isolated molecules, Å, at the energy minimum)

20
C/N=C(/O)CCC(C)=O
C 0.713 0.700 -2.655
O -1.707 -0.118 -0.376
H 1.559 1.546 0.760
H 1.132 1.707 -2.602
C 1.428 -0.084 -0.564
C 0.769 0.970 0.277
H 0.198 1.638 -0.361
C -2.125 -1.208 1.698
N 1.453 -0.231 -1.817
H 0.783 0.364 -3.685
H -0.492 1.155 2.021
H -3.092 -1.451 1.272
H -2.244 -0.749 2.679
H -1.550 -2.125 1.838
C -0.135 0.371 1.347
H -0.339 0.739 -2.373
H 2.497 -1.601 -0.410
C -1.361 -0.302 0.770
O 2.102 -0.978 0.213
H 0.409 -0.343 1.966

Rotational constants (GHz): 2.453, 1.102, 0.921